Reaction thermochemistry, calculated (gas phase, 298.15 K, from a machine-learned potential, ±3 kJ/mol):

{"reaction": "Nc1ccnc(NO)n1 + ClCl (chlorine) = Nc1nc(NO)ncc1Cl + Cl (hydrogen chloride)", "heat_of_reaction_kj_per_mol": -118.0, "delta_g_kj_per_mol": -117.0}
{"reaction": "Nc1ccnc(NO)n1 + ClCl (chlorine) = Nc1cc(Cl)nc(NO)n1 + Cl (hydrogen chloride)", "heat_of_reaction_kj_per_mol": -128.3, "delta_g_kj_per_mol": -126.8}
{"reaction": "Nc1ccnc(NO)n1 + O[N+](=O)[O-] (nitric acid) = Nc1cc([N+](=O)[O-])nc(NO)n1 + O (water)", "heat_of_reaction_kj_per_mol": -115.6, "delta_g_kj_per_mol": -111.2}
{"reaction": "Nc1ccnc(NO)n1 + O[N+](=O)[O-] (nitric acid) = Nc1nc(NO)ncc1[N+](=O)[O-] + O (water)", "heat_of_reaction_kj_per_mol": -131.0, "delta_g_kj_per_mol": -124.7}
{"reaction": "Nc1ccnn1B(O)O + O[N+](=O)[O-] (nitric acid) = Nc1cc([N+](=O)[O-])nn1B(O)O + O (water)", "heat_of_reaction_kj_per_mol": -112.9, "delta_g_kj_per_mol": -107.7}
{"reaction": "Nc1ccnn1B(O)O + ClCl (chlorine) = Nc1c(Cl)cnn1B(O)O + Cl (hydrogen chloride)", "heat_of_reaction_kj_per_mol": -113.4, "delta_g_kj_per_mol": -112.0}
{"reaction": "Nc1ccnn1B(O)O + ClCl (chlorine) = Nc1cc(Cl)nn1B(O)O + Cl (hydrogen chloride)", "heat_of_reaction_kj_per_mol": -119.5, "delta_g_kj_per_mol": -117.6}
{"reaction": "Nc1ccnn1B(O)O + O[N+](=O)[O-] (nitric acid) = Nc1c([N+](=O)[O-])cnn1B(O)O + O (water)", "heat_of_reaction_kj_per_mol": -143.1, "delta_g_kj_per_mol": -138.7}
{"reaction": "Nc1ccnnc1 + O[N+](=O)[O-] (nitric acid) = Nc1cnnc([N+](=O)[O-])c1 + O (water)", "heat_of_reaction_kj_per_mol": -111.0, "delta_g_kj_per_mol": -105.9}
{"reaction": "Nc1ccnnc1 + ClCl (chlorine) = Nc1cnnc(Cl)c1 + Cl (hydrogen chloride)", "heat_of_reaction_kj_per_mol": -124.0, "delta_g_kj_per_mol": -122.0}
{"reaction": "Nc1ccnnc1 + O[N+](=O)[O-] (nitric acid) = Nc1ccnnc1[N+](=O)[O-] + O (water)", "heat_of_reaction_kj_per_mol": -117.4, "delta_g_kj_per_mol": -111.6}
{"reaction": "Nc1ccnnc1 + ClCl (chlorine) = Nc1cnncc1Cl + Cl (hydrogen chloride)", "heat_of_reaction_kj_per_mol": -124.1, "delta_g_kj_per_mol": -121.8}
{"reaction": "Nc1ccnnc1Br + ClCl (chlorine) = Nc1c(Cl)cnnc1Br + Cl (hydrogen chloride)", "heat_of_reaction_kj_per_mol": -122.2, "delta_g_kj_per_mol": -120.1}
{"reaction": "Nc1ccnnc1Br + ClCl (chlorine) = Nc1cc(Cl)nnc1Br + Cl (hydrogen chloride)", "heat_of_reaction_kj_per_mol": -121.4, "delta_g_kj_per_mol": -119.6}
{"reaction": "Nc1ccnnc1Br + Cl (hydrogen chloride) = Nc1ccnnc1Cl + Br (hydrogen bromide)", "heat_of_reaction_kj_per_mol": 3.6, "delta_g_kj_per_mol": 3.7}
{"reaction": "Nc1ccnnc1Br + O[N+](=O)[O-] (nitric acid) = Nc1c([N+](=O)[O-])cnnc1Br + O (water)", "heat_of_reaction_kj_per_mol": -119.2, "delta_g_kj_per_mol": -112.5}
{"reaction": "Nc1ccnnc1Br + O[N+](=O)[O-] (nitric acid) = Nc1cc([N+](=O)[O-])nnc1Br + O (water)", "heat_of_reaction_kj_per_mol": -106.9, "delta_g_kj_per_mol": -102.0}
{"reaction": "Nc1ccnnn1 + O[N+](=O)[O-] (nitric acid) = Nc1nnncc1[N+](=O)[O-] + O (water)", "heat_of_reaction_kj_per_mol": -115.5, "delta_g_kj_per_mol": -109.4}
{"reaction": "Nc1ccnnn1 + ClCl (chlorine) = Nc1cc(Cl)nnn1 + Cl (hydrogen chloride)", "heat_of_reaction_kj_per_mol": -122.4, "delta_g_kj_per_mol": -120.6}
{"reaction": "Nc1ccnnn1 + ClCl (chlorine) = Nc1nnncc1Cl + Cl (hydrogen chloride)", "heat_of_reaction_kj_per_mol": -120.7, "delta_g_kj_per_mol": -118.9}
{"reaction": "Nc1ccnnn1 + O[N+](=O)[O-] (nitric acid) = Nc1cc([N+](=O)[O-])nnn1 + O (water)", "heat_of_reaction_kj_per_mol": -103.0, "delta_g_kj_per_mol": -98.6}
{"reaction": "Nc1ccoc1S + O[N+](=O)[O-] (nitric acid) = Nc1cc([N+](=O)[O-])oc1S + O (water)", "heat_of_reaction_kj_per_mol": -105.8, "delta_g_kj_per_mol": -100.9}
{"reaction": "Nc1ccoc1S + ClCl (chlorine) = Nc1c(Cl)coc1S + Cl (hydrogen chloride)", "heat_of_reaction_kj_per_mol": -112.3, "delta_g_kj_per_mol": -110.7}
{"reaction": "Nc1ccoc1S + ClCl (chlorine) = Nc1cc(Cl)oc1S + Cl (hydrogen chloride)", "heat_of_reaction_kj_per_mol": -112.3, "delta_g_kj_per_mol": -110.5}
{"reaction": "Nc1ccoc1S + O[N+](=O)[O-] (nitric acid) = Nc1c([N+](=O)[O-])coc1S + O (water)", "heat_of_reaction_kj_per_mol": -121.5, "delta_g_kj_per_mol": -115.1}
{"reaction": "Nc1cn[nH]c1 + ClCl (chlorine) = Nc1c[nH]nc1Cl + Cl (hydrogen chloride)", "heat_of_reaction_kj_per_mol": -121.3, "delta_g_kj_per_mol": -118.5}
{"reaction": "Nc1cn[nH]c1 + ClCl (chlorine) = Nc1cn[nH]c1Cl + Cl (hydrogen chloride)", "heat_of_reaction_kj_per_mol": -114.2, "delta_g_kj_per_mol": -111.9}
{"reaction": "Nc1cn[nH]c1 + O[N+](=O)[O-] (nitric acid) = Nc1c[nH]nc1[N+](=O)[O-] + O (water)", "heat_of_reaction_kj_per_mol": -125.8, "delta_g_kj_per_mol": -117.1}
{"reaction": "Nc1cn[nH]c1 + O[N+](=O)[O-] (nitric acid) = Nc1cn[nH]c1[N+](=O)[O-] + O (water)", "heat_of_reaction_kj_per_mol": -134.2, "delta_g_kj_per_mol": -125.1}
{"reaction": "Nc1cn[nH]n1 + ClCl (chlorine) = Nc1n[nH]nc1Cl + Cl (hydrogen chloride)", "heat_of_reaction_kj_per_mol": -112.5, "delta_g_kj_per_mol": -110.7}
{"reaction": "Nc1cn[nH]n1 + O[N+](=O)[O-] (nitric acid) = Nc1n[nH]nc1[N+](=O)[O-] + O (water)", "heat_of_reaction_kj_per_mol": -115.2, "delta_g_kj_per_mol": -108.1}